Computed conformers of O=S(=O)(Nc1ccccc1)[C@H]1C[C@H]1SCc1nscc1CCO (gas phase, atoms numbered as in the SMILES, hydrogens last, machine-learned potential, ±0.004 eV)

| conformer | shape | energy above the lowest (eV) |
| --- | --- | --- |
| 1 | O1-S2-N4-C5 -168°; S2-N4-C5-C6 121°; O1-S2-C11-C12 -20°; C12-C13-S14-C15 -83°; C13-S14-C15-C16 63° | 0.000 |
| 2 | O1-S2-N4-C5 -49°; S2-N4-C5-C6 -142°; O1-S2-C11-C12 91°; C12-C13-S14-C15 146°; C13-S14-C15-C16 -121°; hydrogen bond N4-H···N17 2.07 Å | 0.076 |
| 3 | O1-S2-N4-C5 -48°; S2-N4-C5-C6 -132°; O1-S2-C11-C12 -39°; C12-C13-S14-C15 176°; C13-S14-C15-C16 64° | 0.148 |
| 4 | O1-S2-N4-C5 -169°; S2-N4-C5-C6 119°; O1-S2-C11-C12 -154°; C12-C13-S14-C15 -15°; C13-S14-C15-C16 -179° | 0.177 |
| 5 | O1-S2-N4-C5 33°; S2-N4-C5-C6 91°; O1-S2-C11-C12 115°; C12-C13-S14-C15 -74°; C13-S14-C15-C16 59° | 0.220 |